Computed enthalpies of isomers (isolated molecules, 298.15 K):

C14H21NO3S2 (±4 kJ/mol)

isomer: ΔH relative to the lowest isomer listed (kJ/mol)
CCO[C@@H]1CC[C@H]1S(=O)(=O)CCc1cc(SC)ccn1: 83.5
CS(=O)(=O)[C@@H](CCCc1ccccn1)[C@@]1(S)CCCO1: 9.9
CSC1(N(CO)S(=O)(=O)c2ccccc2)CCCCC1: 0.0

C11H9F3 (±1 kJ/mol)

C=C(/C=C\C(F)F)c1ccc(F)cc1: 6.3
C=C(/C=C/C(F)F)c1ccc(F)cc1: 0.0

C11H21N (±2 kJ/mol)

CN(C)/C=C(\C1CC1)C(C)(C)C: 176.0
C=C[C@@H](CN)C[C@@H](C=C)C(C)C: 110.6
CC(C)[C@@]12CCC[C@@H]1CNCC2: 0.0

C8H15NOS (±2 kJ/mol)

C1CN[C@@H]2CCCO[C@H]2SC1: 105.6
CS[C@@H]1CC(=O)N(C(C)C)C1: 2.4
CC(=O)N[C@@H]1CCCSCC1: 0.0

C16H29NO2S (±1.3 kJ/mol)

CO[C@@H]1CSC[C@@]2(C(C)(C)C)O[C@H]3CN(C)CC[C@@H]3[C@H]12: 63.5
CO[C@@H]1CSC[C@@]2(C(C)(C)C)O[C@@H]3CN(C)CC[C@@H]3[C@H]12: 43.3
CO[C@@H]1CSC[C@@]2(C(C)(C)C)O[C@@H]3CN(C)CC[C@H]3[C@H]12: 10.9
CO[C@@H]1CSC[C@@]2(C(C)(C)C)O[C@H]3CN(C)CC[C@H]3[C@H]12: 0.0

C12H10F3N3O3 (±1.3 kJ/mol)

OCc1nc(/C(=N/c2ccccc2O)OC(F)(F)F)c[nH]1: 3.6
OCc1nc(/C(=N\c2ccccc2O)OC(F)(F)F)c[nH]1: 0.0

C7H7NO2 (±0.8 kJ/mol)

C=Cc1ccoc1/C=N\O: 11.1
C=Cc1ccoc1/C=N/O: 0.0

C10H14N4OS3 (±1.2 kJ/mol)

O=C(CCn1cnnn1)[C@@H]1C[C@@H]2CSCS[C@H]2S1: 25.5
O=C(CCn1cnnn1)[C@@H]1C[C@H]2CSCS[C@@H]2S1: 5.0
O=C(CCn1cnnn1)[C@@H]1C[C@H]2CSCS[C@H]2S1: 4.4
O=C(CCn1cnnn1)[C@@H]1C[C@@H]2CSCS[C@@H]2S1: 0.0